Effects of one substituent, calculated (isolated molecules, 298.15 K, ±0.02 eV)

Bond dissociation enthalpy

substituent	molecule	product	bond dissociation enthalpy (eV)
methylsulfonyl	CC(CF)CS(C)(=O)=O	C[C](CF)CS(C)(=O)=O + [H]	4.155
isopropyl	CC(C)CC(C)CF	C[C](CF)CC(C)C + [H]	4.195
H	CC(C)CF	C[C](C)CF + [H]	4.208
benzyl	CC(CF)CCc1ccccc1	C[C](CF)CCc1ccccc1 + [H]	4.192
methoxy	COCC(C)CF	COC[C](C)CF + [H]	4.282

Deprotonation enthalpy

substituent	molecule	product	deprotonation enthalpy (eV)
propargyl	C#CCc1ccc(Cc2ccccc2)[nH]1	C#CCc1ccc(Cc2ccccc2)[n-]1	15.214
isopropenyl	C=C(C)c1ccc(Cc2ccccc2)[nH]1	C=C(C)c1ccc(Cc2ccccc2)[n-]1	15.171
H	c1ccc(Cc2ccc[nH]2)cc1	c1ccc(Cc2ccc[n-]2)cc1	15.372
formyl	O=Cc1ccc(Cc2ccccc2)[nH]1	O=Cc1ccc(Cc2ccccc2)[n-]1	14.823
vinyl	C=Cc1ccc(Cc2ccccc2)[nH]1	C=Cc1ccc(Cc2ccccc2)[n-]1	15.166